Computed positions (bohr) and forces (hartree/bohr, ±0.00018), a distorted molecule. Atoms in the order of the SMILES, hydrogens last

O=[N+]([O-])/C=C(/O)Cc1ccc(C(F)(F)F)cc1

Energy above the relaxed shape: 0.0108 hartree

{"atoms": ["O", "N", "O", "C", "C", "O", "C", "C", "C", "C", "C", "C", "F", "F", "F", "C", "C", "H", "H", "H", "H", "H", "H", "H", "H"],
 "positions": [[-0.284, 1.749, -6.184], [1.201, 3.524, -5.99], [2.619, 4.267, -7.67], [1.355, 4.893, -3.61], [-0.102, 4.432, -1.577], [0.289, 5.789, 0.617], [-2.223, 2.769, -1.195], [-1.455, 0.33, 0.154], [-0.867, -1.875, -1.149], [0.006, -4.003, 0.082], [0.143, -4.042, 2.722], [1.021, -6.354, 3.975], [-0.066, -8.457, 3.201], [0.729, -6.287, 6.453], [3.515, -6.692, 3.593], [-0.42, -1.848, 4.12], [-1.193, 0.339, 2.837], [2.861, 6.149, -3.617], [1.86, 6.818, 0.479], [-3.682, 3.703, -0.06], [-3.073, 2.243, -2.997], [-1.001, -1.894, -3.24], [0.372, -5.724, -0.958], [-0.284, -1.913, 6.127], [-1.637, 2.045, 3.855]],
 "forces": [[0.0038, 0.0029, -0.0034], [-0.0022, 0.0034, 0.0078], [-0.0046, -0.0028, 0.0049], [-0.0199, -0.0294, -0.0059], [0.0211, 0.0342, 0.0143], [0.0276, 0.0098, -0.0154], [-0.0335, -0.0376, -0.0043], [0.0076, 0.0053, 0.028], [0.0018, 0.0079, -0.0277], [-0.0091, -0.0089, 0.0138], [-0.0086, 0.0271, -0.0124], [0.0223, -0.0086, 0.0108], [-0.0128, -0.0102, -0.0125], [-0.0055, 0.0051, 0.0179], [0.0059, 0.0013, -0.0043], [-0.0028, -0.0035, -0.0243], [0.0, -0.0125, -0.0178], [0.0221, 0.022, 0.0006], [-0.025, -0.0163, 0.0011], [0.0068, 0.0022, -0.0018], [0.0018, 0.0024, 0.0021], [0.0, 0.0007, 0.0172], [0.0026, 0.0016, -0.001], [0.0003, 0.0025, 0.01], [0.0003, 0.0012, 0.0027]]}